Calculated geometry and vibrations of C1C[C@H]2CCC[C@@]23CCCN[C@@H]3C1, C12H21N (gas phase, Å, at the energy minimum)

34
C1C[C@H]2CCC[C@@]23CCCN[C@@H]3C1
H -0.7721 -2.0907 0.8910
H -0.0317 2.8922 -1.3681
H 0.7823 -1.4999 2.3856
H 0.9887 1.7365 2.6592
H 2.4181 -0.8528 2.3585
H 0.7284 -1.9203 -1.4163
C 0.1125 -0.3054 -0.0313
C 0.4149 1.4465 1.7782
H -2.9954 0.2157 -1.3011
H 1.3434 3.1892 0.8728
C 0.3764 2.1023 -0.7338
C -2.2126 -0.3848 -1.7907
H -1.3008 1.2385 -2.6098
H -1.7290 -0.6269 1.0663
C 0.4363 2.5994 0.7342
H 1.4689 -2.9158 0.6202
C 1.8435 -1.9009 0.4944
H -0.4045 3.2709 0.9138
C 1.0099 0.2352 1.0923
H -1.2926 -2.2894 -1.4602
H 1.8618 -0.5938 -1.2749
C 1.5329 -1.0302 1.7491
H -0.6038 1.2438 2.1162
H -2.8014 -2.0661 -0.6020
C -1.8726 -1.5677 -0.8849
H -2.6156 -0.7497 -2.7352
C -0.5186 0.8805 -0.7666
N -1.0261 0.4357 -2.0566
C -1.0839 -1.1801 0.3773
H 1.8891 0.6304 0.5660
H 2.9176 -1.9795 0.3331
H 1.3709 1.8710 -1.1187
C 1.1502 -1.2040 -0.7169
H -1.3852 1.1699 -0.1406

Harmonic vibrations (cm^-1): 125, 154, 168, 208, 227, 248, 289, 341, 354, 376, 435, 465, 479, 519, 554, 576, 602, 646, 730, 776, 782, 821, 857, 867, 883, 893, 898, 911, 946, 965, 992, 1004, 1019, 1039, 1052, 1061, 1075, 1108, 1122, 1143, 1162, 1174, 1188, 1195, 1203, 1212, 1226, 1250, 1261, 1274, 1289, 1300, 1307, 1311, 1323, 1339, 1352, 1359, 1363, 1367, 1376, 1388, 1424, 1446, 1458, 1477, 1485, 1490, 1494, 1502, 1506, 1510, 1515, 1518, 1526, 2859, 2934, 2968, 3022, 3033, 3037, 3046, 3046, 3051, 3056, 3064, 3069, 3078, 3079, 3080, 3090, 3094, 3096, 3109, 3132, 3503
Zero-point energy: 8.662 eV
Entropy at 298.15 K (vibrations below 60 cm^-1 counted as 60): 415.4 J/(mol K)
Rotational constants (GHz): 1.054, 0.871, 0.605